Torsional energies, calculated (gas phase, the rest relaxed at each angle, atoms numbered as in the SMILES, hydrogens last, ±0.4 kJ/mol)

**methyl acetate, COC(C)=O**

C1-O2-C3-C4 angle (degrees)  relative energy (kJ/mol)
0                            31.0
15                           32.2
30                           35.8
45                           41.9
60                           49.3
75                           54.6
90                           54.7
105                          49.4
120                          38.3
135                          24.4
150                          11.4
165                          2.7
180                          0.0
195                          2.7
210                          11.4
225                          24.4
240                          38.3
255                          49.4
270                          54.7
285                          54.6
300                          49.3
315                          41.9
330                          35.8
345                          32.2

**FC[C@@H]1C[C@@H]1[C@@H]1CO1**

F1-C2-C3-C4 angle (degrees)  relative energy (kJ/mol)
0                            21.2
15                           21.0
30                           20.2
45                           21.5
60                           24.4
75                           26.2
90                           23.3
105                          15.0
120                          6.4
135                          1.3
150                          0.0
165                          1.9
180                          6.5
195                          12.0
210                          15.3
225                          14.3
240                          10.7
255                          6.6
270                          4.0
285                          4.1
300                          7.0
315                          11.6
330                          15.7
345                          19.0

**CS(=O)(=O)C1C=CCC=C1**

C1-S2-C5-C6 angle (degrees)  relative energy (kJ/mol)
0                            24.6
15                           20.6
30                           12.3
45                           4.1
60                           0.0
75                           1.5
90                           8.0
105                          16.8
120                          23.6
135                          21.3
150                          15.9
165                          11.5
180                          10.1
195                          11.5
210                          15.9
225                          21.3
240                          23.6
255                          16.8
270                          8.0
285                          1.5
300                          0.0
315                          4.1
330                          12.3
345                          20.6

**ClC/C=C/[C@@H]1CO1**

C3-C4-C5-C6 angle (degrees)  relative energy (kJ/mol)
0                            11.7
15                           11.2
30                           7.9
45                           3.9
60                           1.4
75                           1.3
90                           3.9
105                          8.5
120                          13.9
135                          17.1
150                          15.5
165                          10.2
180                          4.8
195                          1.2
210                          0.0
225                          1.4
240                          4.9
255                          9.2
270                          12.1
285                          12.0
300                          10.3
315                          8.7
330                          8.6
345                          10.1

**O=c1cc(CF)cc[nH]1**

C3-C4-C5-F6 angle (degrees)  relative energy (kJ/mol)
0                            0.0
15                           0.9
30                           3.4
45                           6.4
60                           7.9
75                           7.2
90                           5.0
105                          2.8
120                          1.0
135                          0.3
150                          0.6
165                          1.7
180                          2.4
195                          1.7
210                          0.6
225                          0.3
240                          1.0
255                          2.8
270                          5.0
285                          7.2
300                          7.9
315                          6.4
330                          3.4
345                          0.9